**Computed electron affinities of radicals (isolated molecules, 298.15 K, machine-learned potential, ±1.9 kJ/mol)**

radical	anion	electron affinity (kJ/mol)
C[C](CCO)C(N)=O	C[C-](CCO)C(N)=O	162
CC(CC[O])C1CC1	CC(CC[O-])C1CC1	188
CC(CCO)C([NH])=O	CC(CCO)C([NH-])=O	319